Computed enthalpies of isomers (gas phase, 298.15 K, ±0.3 kcal/mol):

C11H15N6PS

isomer: ΔH relative to the lowest isomer listed (kcal/mol)
- C#C[C@@H](NCn1ncnn1)c1csnc1[P@@](C)CC: 0.0
- C#C[C@@H](NCn1ncnn1)c1csnc1[P@](C)CC: 1.9

C14H17ClO

- C=C[C@@H](O/C=C\c1ccc(Cl)cc1)C(C)C: 0.0
- C=C[C@@H](O/C=C/c1ccc(Cl)cc1)C(C)C: 1.3

C4H11O3PS

- CP(C)(=O)CS(C)(=O)=O: 0.0
- COC[P@@H]CS(C)(=O)=O: 57.9

C4H5BClNO4

- O=C1NC(=O)[C@@H](B(O)O)[C@@H]1Cl: 0.0
- O=C1NC(=O)[C@H](B(O)O)[C@@H]1Cl: 0.9